A relaxed molecule: computed positions (Å); atoms in no particular order

H1: at (0.34, 1.92, 0.77)
H2: at (-1.75, -2.82, -0.46)
H3: at (2.05, -1.42, 1.81)
O4: at (0.52, -0.64, 0.65)
H5: at (-3.86, 0.13, -3.23)
P6: at (2.30, 0.99, 1.91)
H7: at (0.72, -0.67, 2.72)
O8: at (-3.28, -2.03, -1.97)
H9: at (-2.11, 0.45, -3.34)
H10: at (0.28, 2.20, 2.52)
H11: at (1.35, 3.17, 1.52)
H12: at (3.52, 1.94, 0.06)
H13: at (2.29, 0.80, -0.53)
C14: at (1.34, -0.59, 1.82)
H15: at (-3.02, 1.09, -1.99)
C16: at (3.04, 0.98, 0.24)
H17: at (3.81, 0.21, 0.18)
C18: at (-2.66, -1.00, -1.90)
H19: at (0.12, -2.63, 1.12)
O20: at (-1.59, -0.82, -1.09)
C21: at (-1.20, -1.91, -0.32)
C22: at (0.93, 2.18, 1.65)
C23: at (-0.19, -1.79, 0.52)
C24: at (-2.94, 0.25, -2.67)

Bonds of each atom but hydrogen, with their lengths:
O4: C14 1.43, C23 1.36
P6: C14 1.85, C16 1.83, C22 1.83
O8: C18 1.20
C14: H3 1.09, O4 1.43, P6 1.85, H7 1.10
C16: P6 1.83, H12 1.09, H13 1.09, H17 1.09
C18: O8 1.20, O20 1.35, C24 1.49
O20: C18 1.35, C21 1.39
C21: H2 1.07, O20 1.39, C23 1.32
C22: H1 1.09, P6 1.83, H10 1.09, H11 1.08
C23: O4 1.36, H19 1.08, C21 1.32
C24: H5 1.08, H9 1.09, H15 1.08, C18 1.49

Double bonds: O8=C18, C21=C23

SMILES: CC(=O)O/C=C\OCP(C)C

Atoms in the order of the SMILES: C24, C18, O8, O20, C21, C23, O4, C14, P6, C22, C16